Bonds broken and formed (calculated, isolated molecules, 298.15 K, bond dissociation enthalpies in kcal/mol, from a machine-learned potential, ±0.5 kcal/mol)

OCCB(O)O + C -> CC(O)CB(O)O + [H][H]; broken C-H in OCCB(O)O 95.1, C-H in C 104.7; formed C-C in CC(O)CB(O)O 87.1, H-H in [H][H] 104.1; ΔH 199.8 - 191.2 = 8.6 kcal/mol

COC(=O)c1cncc(SC)c1 + Br -> COC(=O)c1cncc(Br)c1 + CS; broken C-S in COC(=O)c1cncc(SC)c1 87.0, Br-H in Br 87.2; formed C-Br in COC(=O)c1cncc(Br)c1 81.5, S-H in CS 86.1; ΔH 174.2 - 167.6 = 6.6 kcal/mol